**Heats of reaction, calculated (gas phase, 298.15 K, ±0.5 to 1.3 kcal/mol)**

| reaction | type | heat of reaction (kcal/mol) | Gibbs energy of reaction (kcal/mol) |
| --- | --- | --- | --- |
| O=C(Nc1cccc(CO)c1)C1CCC1COc1ccccn1 + nitric acid (O[N+](=O)[O-]) -> O=C(Nc1cc(CO)ccc1[N+](=O)[O-])C1CCC1COc1ccccn1 + water (O) | nitration of the aromatic ring with nitric acid | -28.5 | -26.9 |
| O=C(Nc1cccc(CO)c1)C1CCC1COc1ccccn1 + nitric acid (O[N+](=O)[O-]) -> O=C(Nc1cccc(CO)c1)C1CCC1COc1cc([N+](=O)[O-])ccn1 + water (O) | nitration of the aromatic ring with nitric acid | -28.1 | -26.1 |
| C=Cc1cccnc1S(C)=O + hydrogen chloride (Cl) -> CS(=O)c1ncccc1CCCl | addition of hydrogen chloride to the C=C bond | -15.3 | -4.4 |
| C=Cc1cccnc1S(C)=O + hydrogen ([H][H]) -> CCc1cccnc1S(C)=O | hydrogenation of the C=C bond | -29.5 | -20.8 |
| NC(=O)CNC(=O)OCCc1ccccc1 + water (O) -> ammonia (N) + O=C(O)CNC(=O)OCCc1ccccc1 | hydrolysis of the C(=O)-N bond | 1.7 | 1.9 |
| NC(=O)CNC(=O)OCCc1ccccc1 + chlorine (ClCl) -> NC(=O)CNC(=O)OC(Cl)Cc1ccccc1 + hydrogen chloride (Cl) | chlorination of a saturated carbon | -29.7 | -30.0 |
| CN(C)C1=CC1C(C)(C)C + hydrogen bromide (Br) -> CN(C)C1C(Br)C1C(C)(C)C | addition of hydrogen bromide to the C=C bond | -32.4 | -20.5 |
| CN(C)C1=CC1C(C)(C)C + hydrogen chloride (Cl) -> CN(C)C1C(Cl)C1C(C)(C)C | addition of hydrogen chloride to the C=C bond | -30.3 | -18.4 |
| C=NC(=O)CN + methane (C) -> C=NC=O + ethylamine (CCN) | exchange of groups with methane | 11.6 | 9.6 |
| C=NC(=O)CN + chlorine (ClCl) -> C=NC(=O)C(N)Cl + hydrogen chloride (Cl) | chlorination of a saturated carbon | -33.0 | -32.3 |
| CC#CCC(=O)C(O)O + methanol (CO) -> CC#CCC(O)(OC)C(O)O | addition of methanol to the carbonyl group | -12.3 | 1.6 |
| CC#CCC(=O)C(O)O + methylamine (CN) -> CC#CCC(=NC)C(O)O + water (O) | imine formation with methylamine | -3.1 | -2.1 |
| C=CCOCC=CC#CC + hydrogen ([H][H]) -> C=CCOCCCC#CC | hydrogenation of the C=C bond | -27.0 | -18.5 |
| C=CCOCC=CC#CC + hydrogen bromide (Br) -> CC#CC=CCOCC(C)Br | addition of hydrogen bromide to the C=C bond | -19.4 | -8.9 |
| CSc1ccc([Si](C)(C)C)o1 + chlorine (ClCl) -> CSc1cc(Cl)c([Si](C)(C)C)o1 + hydrogen chloride (Cl) | chlorination of the aromatic ring | -26.4 | -25.4 |
| CSc1ccc([Si](C)(C)C)o1 + chlorine (ClCl) -> CSc1ccc([Si](C)(C)CCl)o1 + hydrogen chloride (Cl) | chlorination of a saturated carbon | -25.1 | -24.4 |